# Bond dissociation enthalpies (computed, isolated molecules, 298.15 K, from a machine-learned potential, ±0.6 kcal/mol)

## O=S(=O)(NCC1CC1)c1cccc(O)c1

| bond | radicals formed | bond dissociation enthalpy (kcal/mol) |
| --- | --- | --- |
| C-H | O=S(=O)(NCC1CC1)c1[c]c(O)ccc1 + hydrogen atom ([H]) | 115.7 |
| C-H | O=S(=O)(NCC1CC1)c1[c]ccc(O)c1 + hydrogen atom ([H]) | 114.7 |
| C-H | O=S(=O)(NCC1CC1)c1cc[c]c(O)c1 + hydrogen atom ([H]) | 113.6 |
| C-H | O=S(=O)(NCC1CC1)c1c[c]cc(O)c1 + hydrogen atom ([H]) | 113.1 |
| C-O | O=S(=O)(NCC1CC1)c1c[c]ccc1 + hydroxyl radical ([OH]) | 111.6 |
| C-H | O=S(=O)(NCC1[CH]C1)c1cccc(O)c1 + hydrogen atom ([H]) | 109.1 |
| C-H | O=S(=O)(NC[C]1CC1)c1cccc(O)c1 + hydrogen atom ([H]) | 107.3 |
| N-H | O=S(=O)([N]CC1CC1)c1cccc(O)c1 + hydrogen atom ([H]) | 101.2 |
| C-C | [CH2]NS(=O)(=O)c1cccc(O)c1 + [CH]1CC1 | 94.9 |
| C-H | O=S(=O)(N[CH]C1CC1)c1cccc(O)c1 + hydrogen atom ([H]) | 93.3 |
| C-N | [NH]S(=O)(=O)c1cccc(O)c1 + [CH2]C1CC1 | 89.8 |
| O-H | [O]c1cccc(S(=O)(=O)NCC2CC2)c1 + hydrogen atom ([H]) | 89.2 |
| C-S | O=[S](=O)NCC1CC1 + Oc1c[c]ccc1 | 84.8 |
| N-S | O=[S](=O)c1cccc(O)c1 + [NH]CC1CC1 | 74.7 |

## O=S(=O)(NCCO)c1cccc(Cl)c1

| bond | radicals formed | bond dissociation enthalpy (kcal/mol) |
| --- | --- | --- |
| C-H | O=S(=O)(NCCO)c1[c]c(Cl)ccc1 + hydrogen atom ([H]) | 115.9 |
| C-H | O=S(=O)(NCCO)c1[c]ccc(Cl)c1 + hydrogen atom ([H]) | 115.1 |
| C-H | O=S(=O)(NCCO)c1cc[c]c(Cl)c1 + hydrogen atom ([H]) | 114.8 |
| C-H | O=S(=O)(NCCO)c1c[c]cc(Cl)c1 + hydrogen atom ([H]) | 113.3 |
| O-H | [O]CCNS(=O)(=O)c1cccc(Cl)c1 + hydrogen atom ([H]) | 106.3 |
| N-H | O=S(=O)([N]CCO)c1cccc(Cl)c1 + hydrogen atom ([H]) | 102.0 |
| C-Cl | O=S(=O)(NCCO)c1c[c]ccc1 + chlorine atom ([Cl]) | 96.6 |
| C-O | [CH2]CNS(=O)(=O)c1cccc(Cl)c1 + hydroxyl radical ([OH]) | 96.2 |
| C-H | O=S(=O)(NC[CH]O)c1cccc(Cl)c1 + hydrogen atom ([H]) | 95.9 |
| C-H | O=S(=O)(N[CH]CO)c1cccc(Cl)c1 + hydrogen atom ([H]) | 95.4 |
| C-N | [NH]S(=O)(=O)c1cccc(Cl)c1 + [CH2]CO | 91.9 |
| C-S | O=[S](=O)NCCO + Clc1c[c]ccc1 | 84.4 |
| C-C | [CH2]NS(=O)(=O)c1cccc(Cl)c1 + [CH2]O | 84.0 |
| N-S | O=[S](=O)c1cccc(Cl)c1 + [NH]CCO | 74.7 |